Computed conformers (isolated molecules, atoms numbered as in the SMILES, hydrogens last, from a machine-learned potential, ±0.004 eV)

C(=C\[C@H]1CCCc2ncoc2C1)/c1ccccc1:

conformer: shape | ΔE (eV)
1: C1-C2-C3-C4 -122°; C2-C1-C13-C14 -166° | 0.000
2: C1-C2-C3-C4 -12°; C2-C1-C13-C14 -165° | 0.012
3: C1-C2-C3-C4 -119°; C2-C1-C13-C14 -5° | 0.062
4: C1-C2-C3-C4 -118°; C2-C1-C13-C14 16° | 0.062
5: C1-C2-C3-C4 3°; C2-C1-C13-C14 -162° | 0.071

C(=C\[C@H]1CCN1)/c1ccc2c(c1)CCC2:

1: C1-C2-C3-C4 124°; C2-C1-C7-C8 176° | 0.000
2: C1-C2-C3-C4 124°; C2-C1-C7-C8 -3° | 0.004
3: C1-C2-C3-C4 137°; C2-C1-C7-C8 -176° | 0.035
4: C1-C2-C3-C4 137°; C2-C1-C7-C8 3° | 0.037

C(=C/[C@H]1CCNC1)/Nc1nnc[nH]1:

1: C1-C2-C3-C4 -66°; C2-C1-N8-C9 -178°; C1-N8-C9-N10 -3°; hydrogen bond N8-H···N6 1.95 Å | 0.000
2: C1-C2-C3-C4 -67°; C2-C1-N8-C9 -178°; C1-N8-C9-N10 177°; hydrogen bond N8-H···N6 1.91 Å | 0.053
3: C1-C2-C3-C4 -9°; C2-C1-N8-C9 -93°; C1-N8-C9-N10 -131°; hydrogen bond N13-H···N6 1.87 Å | 0.162
4: C1-C2-C3-C4 111°; C2-C1-N8-C9 -177°; C1-N8-C9-N10 148° | 0.244
5: C1-C2-C3-C4 125°; C2-C1-N8-C9 176°; C1-N8-C9-N10 -178° | 0.255

C(=C\[C@H]1CCNC1)/Nc1nnc[nH]1:

1: C1-C2-C3-C4 125°; C2-C1-N8-C9 162°; C1-N8-C9-N10 3° | 0.000
2: C1-C2-C3-C4 123°; C2-C1-N8-C9 1°; C1-N8-C9-N10 -140° | 0.004
3: C1-C2-C3-C4 5°; C2-C1-N8-C9 -1°; C1-N8-C9-N10 -136° | 0.038
4: C1-C2-C3-C4 122°; C2-C1-N8-C9 0°; C1-N8-C9-N10 -1° | 0.047
5: C1-C2-C3-C4 -125°; C2-C1-N8-C9 -1°; C1-N8-C9-N10 139° | 0.050

C(=C/[C@H]1CCNC1)/c1nn[nH]n1:

1: C1-C2-C3-C4 150°; C2-C1-C8-N9 10° | 0.000
2: C1-C2-C3-C4 99°; C2-C1-C8-N9 -13° | 0.010
3: C1-C2-C3-C4 126°; C2-C1-C8-N9 179° | 0.029
4: C1-C2-C3-C4 103°; C2-C1-C8-N9 171° | 0.031
5: C1-C2-C3-C4 92°; C2-C1-C8-N9 -13° | 0.034

C(=C/[C@H]1CCN[C@@H]2NCC[C@@H]2S1)/C1CCOCC1:

1: C1-C2-C3-C4 131°; C2-C1-C13-C14 -162°; C1 on C13 axial | 0.000
2: C1-C2-C3-C4 134°; C2-C1-C13-C14 -120°; C1 on C13 axial | 0.021
3: C1-C2-C3-C4 115°; C2-C1-C13-C14 118°; C1 on C13 axial | 0.048
4: C1-C2-C3-C4 -63°; C2-C1-C13-C14 -127°; C1 on C13 axial | 0.114
5: C1-C2-C3-C4 -7°; C2-C1-C13-C14 148°; C1 on C13 axial | 0.202